Proton affinities, computed (isolated molecules, 298.15 K, ±0.5 kcal/mol)

**CSCC=CC(F)(F)F**

ion formed: atom | proton affinity (kcal/mol)
- C[SH+]CC=CC(F)(F)F: S | 194.7

**CSCC=CC1CC1**

- C[SH+]CC=CC1CC1: S | 204.4

**CSCC=CCCO**

- C[SH+]CC=CCCO: S | 205.8